## Proton affinity by substituent, computed (isolated molecules, 298.15 K, machine-learned potential, ±1.9 kJ/mol)

substituent: molecule, product, proton affinity (kJ/mol)
- nitro: CC(CN)[N+](=O)[O-], CC(C[NH3+])[N+](=O)[O-], 892
- fluoro: CC(F)CN, CC(F)C[NH3+], 904
- chloro: CC(Cl)CN, CC(Cl)C[NH3+], 905
- 4-nitrophenyl: CC(CN)c1ccc([N+](=O)[O-])cc1, CC(C[NH3+])c1ccc([N+](=O)[O-])cc1, 906
- bromo: CC(Br)CN, CC(Br)C[NH3+], 906
- difluoromethyl: CC(CN)C(F)F, CC(C[NH3+])C(F)F, 914
- cyanomethyl: CC(CN)CC#N, CC(C[NH3+])CC#N, 915
- silyl: CC([SiH3])CN, CC([SiH3])C[NH3+], 916
- 4-(trifluoromethyl)phenyl: CC(CN)c1ccc(C(F)(F)F)cc1, CC(C[NH3+])c1ccc(C(F)(F)F)cc1, 918
- ethynyl: C#CC(C)CN, C#CC(C)C[NH3+], 921
- mercapto: CC(S)CN, CC(S)C[NH3+], 922
- methyl: CC(C)CN, CC(C)C[NH3+], 922
- hydroxy: CC(O)CN, CC(O)C[NH3+], 927
- ethyl: CCC(C)CN, CCC(C)C[NH3+], 927
- 4-chlorophenyl: CC(CN)c1ccc(Cl)cc1, CC(C[NH3+])c1ccc(Cl)cc1, 928
- 4-fluorophenyl: CC(CN)c1ccc(F)cc1, CC(C[NH3+])c1ccc(F)cc1, 929
- vinyl: C=CC(C)CN, C=CC(C)C[NH3+], 931
- tert-butyl: CC(CN)C(C)(C)C, CC(C[NH3+])C(C)(C)C, 933
- fluoromethyl: CC(CN)CF, CC(C[NH3+])CF, 934
- carboxy: CC(CN)C(=O)O, CC(C[NH3+])C(=O)O, 934
- methylsulfonyl: CC(CN)S(C)(=O)=O, CC(C[NH3+])S(C)(=O)=O, 934
- methylthio: CSC(C)CN, CSC(C)C[NH3+], 934
- 2-thienyl: CC(CN)c1cccs1, CC(C[NH3+])c1cccs1, 935
- propynyl: CC#CC(C)CN, CC#CC(C)C[NH3+], 935
- dihydroxyboryl: CC(CN)B(O)O, CC(C[NH3+])B(O)O, 937
- cyclopropyl: CC(CN)C1CC1, CC(C[NH3+])C1CC1, 938
- phenyl: CC(CN)c1ccccc1, CC(C[NH3+])c1ccccc1, 939
- methoxy: COC(C)CN, COC(C)C[NH3+], 940
- 2-furyl: CC(CN)c1ccco1, CC(C[NH3+])c1ccco1, 941
- allyl: C=CCC(C)CN, C=CCC(C)C[NH3+], 943
- dimethylphosphino: CC(CN)P(C)C, CC(C[NH3+])P(C)C, 947
- acetyl: CC(=O)C(C)CN, CC(=O)C(C)C[NH3+], 947
- methoxycarbonyl: COC(=O)C(C)CN, COC(=O)C(C)C[NH3+], 949
- 4-aminophenyl: CC(CN)c1ccc(N)cc1, CC(C[NH3+])c1ccc(N)cc1, 955
- carbamoyl: CC(CN)C(N)=O, CC(C[NH3+])C(N)=O, 960
- carboxymethyl: CC(CN)CC(=O)O, CC(C[NH3+])CC(=O)O, 960
- dimethylamino: CC(CN)N(C)C, CC(C[NH3+])N(C)C, 965
- methoxymethyl: COCC(C)CN, COCC(C)C[NH3+], 971
- acetamido: CC(=O)NC(C)CN, CC(=O)NC(C)C[NH3+], 975
- aminomethyl: CC(CN)CN, CC(CN)C[NH3+], 984